Calculated forces (±9 meV/Å), one bond to hydrogen stretched or pressed. Atoms in the order of the SMILES, hydrogens last

| molecule | bond | relaxed length (Å) | length (Å) | force on H, away from its neighbour (meV/Å) | energy above the relaxed shape (meV) |
| --- | --- | --- | --- | --- | --- |
| CC(C)/C=C\OCc1ccccc1 | C1–H14 | 1.091 | 0.960 | 6347 | 366 |